Proton affinities, computed (isolated molecules, 298.15 K, ±2 kJ/mol)

CS(=O)(=O)C1CNC(Cl)(CC(=O)Oc2nccnc2F)S1:

ion formed: atom, proton affinity (kJ/mol)
CS(=O)(=O)C1CNC(Cl)(CC(=O)Oc2[nH+]ccnc2F)S1: N, 907
CS(=O)(=O)C1C[NH2+]C(Cl)(CC(=O)Oc2nccnc2F)S1: N, 902
CS(=O)(=O)C1CNC(Cl)(CC(=O)Oc2ncc[nH+]c2F)S1: N, 869
CS(=O)(=O)C1CNC(Cl)(CC(=[OH+])Oc2nccnc2F)S1: O, 855
CS(=O)(=O)C1CNC(Cl)(CC(=O)Oc2nccnc2F)[SH+]1: S, 812
CS(=O)(=[OH+])C1CNC(Cl)(CC(=O)Oc2nccnc2F)S1: O, 810

CC(C)c1ccc2nc(Br)[nH]c2c1:

CC(C)c1ccc2[nH+]c(Br)[nH]c2c1: N, 946

CC(=O)Nc1ncccc1S:

CC(=[OH+])Nc1ncccc1S: O, 947